## Bond strengths of CC(=O)NC1CC(C)CO1, calculated (gas phase, 298.15 K, ±0.5 kcal/mol)

bond,radicals formed,bond dissociation enthalpy (kcal/mol)
N-H,CC(=O)[N]C1CC(C)CO1 + [H],106.9
C-H,[CH2]C1COC(NC(C)=O)C1 + [H],101.4
C-H,CC(=O)NC1[CH]C(C)CO1 + [H],99.3
C-H,[CH2]C(=O)NC1CC(C)CO1 + [H],98.4
C-H,C[C]1COC(NC(C)=O)C1 + [H],97.1
C-N,C[C]=O + CC1COC([NH])C1,95.6
C-H,CC(=O)NC1CC(C)[CH]O1 + [H],95.0
C-N,CC([NH])=O + CC1C[CH]OC1,94.7
C-H,CC(=O)N[C]1CC(C)CO1 + [H],92.9
C-C,CC(=O)NC1C[CH]CO1 + [CH3],88.7
C-C,[CH3] + CC1COC(N[C]=O)C1,88.0